# Electron affinities of radicals (calculated, gas phase, 298.15 K, machine-learned potential, ±2 kJ/mol)

{"radical": "C=C(C)C(C[NH])COc1ccccc1", "anion": "C=C(C)C(C[NH-])COc1ccccc1", "electron_affinity_kj_per_mol": 115}
{"radical": "C=C(C)C(C[NH])Cc1ccc(C)cc1", "anion": "C=C(C)C(C[NH-])Cc1ccc(C)cc1", "electron_affinity_kj_per_mol": 108}
{"radical": "C=C(C)CC(CN)CC[O]", "anion": "C=C(C)CC(CN)CC[O-]", "electron_affinity_kj_per_mol": 210}
{"radical": "C=CC(C[NH])CS(C)(=O)=O", "anion": "C=CC(C[NH-])CS(C)(=O)=O", "electron_affinity_kj_per_mol": 161}
{"radical": "C=CC([CH]S(C)(=O)=O)CN", "anion": "C=CC([CH-]S(C)(=O)=O)CN", "electron_affinity_kj_per_mol": 200}
{"radical": "[CH2]S(=O)(=O)CC(C=C)CN", "anion": "C=CC(CN)CS([CH2-])(=O)=O", "electron_affinity_kj_per_mol": 220}
{"radical": "C=CC(C[NH])Cc1ccc([N+](=O)[O-])cc1", "anion": "C=CC(C[NH-])Cc1ccc([N+](=O)[O-])cc1", "electron_affinity_kj_per_mol": 144}
{"radical": "C=CCC(C)C[NH]", "anion": "C=CCC(C)C[NH-]", "electron_affinity_kj_per_mol": 84}